# Computed isomers (isolated molecules, 298.15 K)

## C7H10NO5P (±0.6 kcal/mol)

{"isomer": "O=P(O)(O)OC[C@H](O)c1ccncc1", "enthalpy_above_the_lowest_of_these_kcal_per_mol": 0.0}
{"isomer": "O=P(O)(O)O[C@H](CO)c1ccncc1", "enthalpy_above_the_lowest_of_these_kcal_per_mol": 1.5}

## C11H14N2O3S2 (±0.3 kcal/mol)

{"isomer": "CO/C(=C/SC)c1ccc(S)c(OC/C=N\\O)n1", "enthalpy_above_the_lowest_of_these_kcal_per_mol": 1.5}
{"isomer": "CO/C(=C\\SC)c1ccc(S)c(OC/C=N/O)n1", "enthalpy_above_the_lowest_of_these_kcal_per_mol": 0.5}
{"isomer": "CO/C(=C/SC)c1ccc(S)c(OC/C=N/O)n1", "enthalpy_above_the_lowest_of_these_kcal_per_mol": 3.9}
{"isomer": "CO/C(=C\\SC)c1ccc(S)c(OC/C=N\\O)n1", "enthalpy_above_the_lowest_of_these_kcal_per_mol": 0.0}